Calculated enthalpies of isomers (isolated molecules, 298.15 K):

**C9H11F3O2 (±1 kJ/mol)**

{"isomer": "O=C1OC[C@@H](C(F)(F)F)[C@H]1C1CCC1", "delta_h_relative_to_the_lowest_isomer_listed_kj_per_mol": 7}
{"isomer": "O=C1OC[C@@H](C(F)(F)F)[C@@H]1C1CCC1", "delta_h_relative_to_the_lowest_isomer_listed_kj_per_mol": 0}

**C5H9N5 (±1.9 kJ/mol)**

{"isomer": "NCc1ccnnc1NN", "delta_h_relative_to_the_lowest_isomer_listed_kj_per_mol": 102}
{"isomer": "NN[C@@H]1CNc2[nH]cnc21", "delta_h_relative_to_the_lowest_isomer_listed_kj_per_mol": 100}
{"isomer": "CN(C)c1cnnc(N)n1", "delta_h_relative_to_the_lowest_isomer_listed_kj_per_mol": 0}

**C10H7FN2O4 (±3 kJ/mol)**

{"isomer": "O=C1NC(=O)[C@@H](c2ccc([N+](=O)[O-])cc2)[C@@H]1F", "delta_h_relative_to_the_lowest_isomer_listed_kj_per_mol": 3}
{"isomer": "O=C1NC(=O)[C@@H](c2ccc(F)cc2)[C@@H]1[N+](=O)[O-]", "delta_h_relative_to_the_lowest_isomer_listed_kj_per_mol": 0}

**C8H13O2P (±0.9 kJ/mol)**

{"isomer": "CC(=O)/C=C\\[C@@H](C=O)P(C)C", "delta_h_relative_to_the_lowest_isomer_listed_kj_per_mol": 1}
{"isomer": "CC(=O)/C=C/[C@@H](C=O)P(C)C", "delta_h_relative_to_the_lowest_isomer_listed_kj_per_mol": 0}

**C15H18O2 (±1.1 kJ/mol)**

{"isomer": "COc1ccc([C@H]2C=C[C@H](CCO)C=C2)cc1", "delta_h_relative_to_the_lowest_isomer_listed_kj_per_mol": 2}
{"isomer": "COc1ccc([C@H]2C=C[C@@H](CCO)C=C2)cc1", "delta_h_relative_to_the_lowest_isomer_listed_kj_per_mol": 0}

**C12H12N2O3 (±3 kJ/mol)**

{"isomer": "C[C@@H](CO)c1cc([N+](=O)[O-])c2ncccc2c1", "delta_h_relative_to_the_lowest_isomer_listed_kj_per_mol": 315}
{"isomer": "COC(=O)c1ccccc1CNc1ccno1", "delta_h_relative_to_the_lowest_isomer_listed_kj_per_mol": 170}
{"isomer": "CC(C)c1cccc(OC(=O)c2ncno2)c1", "delta_h_relative_to_the_lowest_isomer_listed_kj_per_mol": 167}
{"isomer": "CC(=O)Nc1cnc(COc2ccccc2)o1", "delta_h_relative_to_the_lowest_isomer_listed_kj_per_mol": 88}
{"isomer": "COC(=O)c1ccc2ncc(CCO)cc2n1", "delta_h_relative_to_the_lowest_isomer_listed_kj_per_mol": 41}
{"isomer": "CCOc1cnc2cccc(C(=O)OC)c2n1", "delta_h_relative_to_the_lowest_isomer_listed_kj_per_mol": 41}
{"isomer": "COC(=O)c1nc([C@@H](O)c2ccccc2)c[nH]1", "delta_h_relative_to_the_lowest_isomer_listed_kj_per_mol": 28}
{"isomer": "NCCOc1cc2c(C(=O)O)cccc2cn1", "delta_h_relative_to_the_lowest_isomer_listed_kj_per_mol": 0}

**C17H26N2O3S (±4 kJ/mol)**

{"isomer": "COC(=O)[C@@H]1CNC[C@]2(COc3ccc(C(C)C)s3)NCC[C@H]12", "delta_h_relative_to_the_lowest_isomer_listed_kj_per_mol": 16}
{"isomer": "COc1ccc(CCO)c(CCC[C@@]23CCSC[C@@H]2OCN3)n1", "delta_h_relative_to_the_lowest_isomer_listed_kj_per_mol": 0}

**C6H12O2 (±0.8 kJ/mol)**

{"isomer": "CC(C)(C)[C@@H]1O[C@@H]1O", "delta_h_relative_to_the_lowest_isomer_listed_kj_per_mol": 11}
{"isomer": "CC(C)(C)[C@@H]1O[C@H]1O", "delta_h_relative_to_the_lowest_isomer_listed_kj_per_mol": 0}